Calculated reaction energies (isolated molecules, 298.15 K, machine-learned potential, ±0.8 kcal/mol)

| reaction | heat of reaction (kcal/mol) | Gibbs energy of reaction (kcal/mol) | log10 K |
| --- | --- | --- | --- |
| C#CCC(CCc1ccccc1)=NO + water, O ⇌ C#CCC(=O)CCc1ccccc1 + hydroxylamine, NO | 11.5 | 9.7 | -7.1 |
| C#CCC(CCc1ccccc1)=NC + water, O ⇌ C#CCC(=O)CCc1ccccc1 + methylamine, CN | 0.0 | -1.6 | 1.1 |
| C#CCC(=O)CCc1cccc(Cl)c1 + hydrogen chloride, Cl ⇌ C#CCC(=O)CCc1ccccc1 + chlorine, ClCl | 29.9 | 29.0 | -21.3 |
| C#CCC(=O)C(Cl)Cc1ccccc1 + hydrogen chloride, Cl ⇌ C#CCC(=O)CCc1ccccc1 + chlorine, ClCl | 27.7 | 26.6 | -19.5 |